**Calculated bonds broken and formed (isolated molecules, 298.15 K, bond dissociation enthalpies in kcal/mol, machine-learned potential, ±0.5 kcal/mol)**

NC(=O)CNC(=O)C(N)Br + ammonia (N) -> NC(=O)CNC(N)=O + NCBr; broken C-C in NC(=O)CNC(=O)C(N)Br 85.4, N-H in ammonia (N) 107.2; formed C-N in NC(=O)CNC(N)=O 98.2, C-H in NCBr 97.4; ΔH 192.6 - 195.6 = -3.0 kcal/mol

NC(=O)CNC(=O)C(N)C(F)(F)F + hydrogen chloride (Cl) -> NC(=O)CNC(=O)C(N)(Cl)C(F)(F)F + hydrogen ([H][H]); broken C-H in NC(=O)CNC(=O)C(N)C(F)(F)F 84.8, Cl-H in hydrogen chloride (Cl) 103.0; formed C-Cl in NC(=O)CNC(=O)C(N)(Cl)C(F)(F)F 67.9, H-H in hydrogen ([H][H]) 104.1; ΔH 187.8 - 172.0 = 15.8 kcal/mol

NC(=O)CNC(=O)C(N)C=O + hydrogen bromide (Br) -> O=CBr + NCC(=O)NCC(N)=O; broken C-C in NC(=O)CNC(=O)C(N)C=O 72.0, Br-H in hydrogen bromide (Br) 87.2; formed C-Br in O=CBr 67.7, C-H in NCC(=O)NCC(N)=O 87.1; ΔH 159.2 - 154.8 = 4.4 kcal/mol